## Tautomeric equilibria, calculated (gas phase, 298.15 K, from a machine-learned potential, ±2 kJ/mol)

tautomer A: tautomer B; ΔH (A to B) (kJ/mol); ΔG (A to B) (kJ/mol); B at equilibrium (%)
CC(=O)N1CCC(N(C)C)CC1: C=C(O)N1CCC(N(C)C)CC1; 99.8; 101.3; <1